# Calculated proton affinities (gas phase, 298.15 K, ±0.6 kcal/mol)

## CN(C)c1nc2ccc(C#N)cc2[nH]1

| ion formed | atom | proton affinity (kcal/mol) |
| --- | --- | --- |
| CN(C)c1[nH]c2cc(C#N)ccc2[nH+]1 | N | 228.3 |
| CN(C)c1nc2ccc(C#[NH+])cc2[nH]1 | N | 209.2 |
| C[NH+](C)c1nc2ccc(C#N)cc2[nH]1 | N | 205.3 |

## CN(C)c1nc2ccc(C(=O)O)cc2[nH]1

| ion formed | atom | proton affinity (kcal/mol) |
| --- | --- | --- |
| CN(C)c1[nH]c2cc(C(=O)O)ccc2[nH+]1 | N | 233.3 |
| CN(C)c1nc2ccc(C(O)=[OH+])cc2[nH]1 | O | 214.2 |
| C[NH+](C)c1nc2ccc(C(=O)O)cc2[nH]1 | N | 209.6 |